A relaxed molecule, calculated positions (Å). Atoms in no particular order

| atom | x (Å) | y (Å) | z (Å) |
| --- | --- | --- | --- |
| H1 | -0.024 | 2.193 | 1.085 |
| C2 | -0.496 | 1.901 | 0.153 |
| H3 | 1.563 | -1.767 | -1.418 |
| C4 | 1.311 | 0.002 | 2.175 |
| H5 | 1.996 | 0.824 | 1.962 |
| H6 | 1.870 | -0.763 | 2.717 |
| H7 | -0.968 | -0.697 | -1.944 |
| C8 | -0.558 | -2.132 | 1.032 |
| Si9 | 0.596 | -0.724 | 0.614 |
| C10 | -0.372 | 0.589 | -0.312 |
| H11 | 2.545 | -2.126 | 0.001 |
| H12 | 0.532 | 0.375 | 2.841 |
| H13 | -0.029 | -2.926 | 1.562 |
| H14 | -1.377 | -1.790 | 1.666 |
| N15 | -1.171 | 2.877 | -0.464 |
| C16 | -1.767 | 2.562 | -1.615 |
| C17 | -1.015 | 0.300 | -1.520 |
| H18 | -2.310 | 3.362 | -2.104 |
| C19 | 1.964 | -1.346 | -0.494 |
| H20 | -2.223 | 1.097 | -3.119 |
| H21 | 2.645 | -0.539 | -0.766 |
| C22 | -1.719 | 1.294 | -2.183 |
| H23 | -0.995 | -2.567 | 0.132 |

SMILES: C[Si](C)(C)c1cccnc1